**Proton affinities, calculated (isolated molecules, 298.15 K, from a machine-learned potential, ±0.02 eV)**

CC(C)COC(=O)CN=[N+]=[N-]:

ion formed: atom | proton affinity (eV)
- CC(C)COC(=[OH+])CN=[N+]=[N-]: O | 8.719
- CC(C)C[OH+]C(=O)CN=[N+]=[N-]: O | 7.991

CP(C)C(=O)CC(=O)C(C)(C)C:

- C[PH+](C)C(=O)CC(=O)C(C)(C)C: P | 9.778
- CP(C)C(=[OH+])CC(=O)C(C)(C)C: O | 9.370

CC(C)C(CO)C(=O)NCC(F)(F)F:

- CC(C)C(CO)C(=[OH+])NCC(F)(F)F: O | 9.359

CCC(O)C(=O)OCC(C)=O:

- CCC(O)C(=[OH+])OCC(C)=O: O | 8.899
- CCC(O)C(=O)OCC(C)=[OH+]: O | 8.782
- CCC([OH2+])C(=O)OCC(C)=O: O | 8.725
- CCC(O)C(=O)[OH+]CC(C)=O: O | 8.234

CC(N)C1(B(O)O)CSC([N+](=O)[O-])C1:

- CC([NH3+])C1(B(O)O)CSC([N+](=O)[O-])C1: N | 9.598
- CC(N)C1(B(O)O)C[SH+]C([N+](=O)[O-])C1: S | 8.373

Cc1ccc(CN)o1:

- Cc1ccc(C[NH3+])o1: N | 9.551

O=Cc1c[nH]c(Cc2ccccc2)n1:

- O=Cc1c[nH]c(Cc2ccccc2)[nH+]1: N | 9.910
- [OH+]=Cc1c[nH]c(Cc2ccccc2)n1: O | 9.347

CC(=O)Oc1nc2ccccc2[nH]1:

- CC(=O)Oc1[nH]c2ccccc2[nH+]1: N | 9.938

CN(C)c1ccc(Cl)s1:

- C[NH+](C)c1ccc(Cl)s1: N | 9.380